## Geometry of CN[C@@]1(OC)CCC[C@H]2NCCC[C@@H]21, C11H22N2O (calculated, gas phase, Å, at the energy minimum)

36
CN[C@@]1(OC)CCC[C@H]2NCCC[C@@H]21
C 1.25 -0.17 -2.02
C 1.55 -0.17 -0.53
O -0.86 -1.36 0.45
H 2.02 -0.74 -2.55
H -1.88 0.62 1.65
C 0.46 0.57 0.25
H 2.48 1.13 3.00
C 3.23 0.43 1.11
C 0.81 0.61 1.73
H 3.29 -0.61 1.47
H 1.56 -1.21 -0.17
H -2.51 -2.17 -0.54
C -0.13 -0.75 -2.30
C 2.21 1.18 1.95
H 1.30 0.86 -2.38
C -0.94 -0.00 -0.03
H -3.33 1.45 -0.74
C -1.21 0.01 -1.54
H -3.86 1.44 0.93
H 0.08 1.20 2.28
N 2.83 0.49 -0.29
H 0.45 1.60 -0.13
N -1.92 0.80 0.66
H -0.15 -1.80 -2.01
H -1.79 -3.10 0.79
H 3.54 0.05 -0.87
H 4.21 0.88 1.21
C -3.29 0.88 0.19
H 0.77 -0.41 2.13
H -2.79 -1.68 1.15
H 2.22 2.23 1.65
H -0.35 -0.71 -3.37
C -2.05 -2.10 0.46
H -3.79 -0.08 0.02
H -2.19 -0.41 -1.75
H -1.23 1.05 -1.86

Rotational constants (GHz): 1.063, 0.548, 0.454